# Conformers, calculated (gas phase, atoms numbered as in the SMILES, hydrogens last, ±0.4 kJ/mol)

## NC(=O)[C@H]1C[C@H](C(F)(F)F)CCC[C@H]1/C=C\c1cn[nH]c1

| conformer | shape | relative energy (kJ/mol) |
| --- | --- | --- |
| 1 | H22-N1-C2-O3 175°; N1-C2-C4-C5 -10°; C5-C6-C7-F8 -69°; C13-C14-C15-C16 -123°; C15-C16-C17-C18 161° | 0.00 |
| 2 | H22-N1-C2-O3 -9°; N1-C2-C4-C5 148°; C5-C6-C7-F8 -63°; C13-C14-C15-C16 -149°; C15-C16-C17-C18 -13° | 0.43 |
| 3 | H22-N1-C2-O3 177°; N1-C2-C4-C5 126°; C5-C6-C7-F8 178°; C13-C14-C15-C16 -102°; C15-C16-C17-C18 30° | 6.84 |
| 4 | H22-N1-C2-O3 12°; N1-C2-C4-C5 -38°; C5-C6-C7-F8 60°; C13-C14-C15-C16 -126°; C15-C16-C17-C18 -19° | 8.18 |
| 5 | H22-N1-C2-O3 -170°; N1-C2-C4-C5 162°; C5-C6-C7-F8 179°; C13-C14-C15-C16 -110°; C15-C16-C17-C18 36° | 9.86 |

## NC(=O)[C@H]1C[C@H](C(F)(F)F)CCC[C@@H]1/C=C/c1cn[nH]c1

| conformer | shape | relative energy (kJ/mol) |
| --- | --- | --- |
| 1 | H22-N1-C2-O3 -6°; N1-C2-C4-C5 99°; C5-C6-C7-F8 179°; C13-C14-C15-C16 129°; C15-C16-C17-C18 -2° | 0.00 |
| 2 | H22-N1-C2-O3 -169°; N1-C2-C4-C5 99°; C5-C6-C7-F8 -61°; C13-C14-C15-C16 130°; C15-C16-C17-C18 -173° | 3.20 |
| 3 | H22-N1-C2-O3 -176°; N1-C2-C4-C5 65°; C5-C6-C7-F8 60°; C13-C14-C15-C16 115°; C15-C16-C17-C18 2° | 8.53 |
| 4 | H22-N1-C2-O3 -3°; N1-C2-C4-C5 168°; C5-C6-C7-F8 56°; C13-C14-C15-C16 117°; C15-C16-C17-C18 0° | 10.44 |
| 5 | H22-N1-C2-O3 165°; N1-C2-C4-C5 50°; C5-C6-C7-F8 -179°; C13-C14-C15-C16 -131°; C15-C16-C17-C18 2° | 11.23 |

## NC(=O)[C@H]1C[C@@H](C(F)(F)F)CCN1

| conformer | shape | relative energy (kJ/mol) |
| --- | --- | --- |
| 1 | H14-N1-C2-O3 -7°; N1-C2-C4-C5 -100°; C5-C6-C7-F8 -178°; C2 on C4 equatorial; C7 on C6 equatorial | 0.00 |
| 2 | H14-N1-C2-O3 176°; N1-C2-C4-C5 -150°; C5-C6-C7-F8 -178°; C2 on C4 equatorial; C7 on C6 equatorial | 1.61 |
| 3 | H14-N1-C2-O3 169°; N1-C2-C4-C5 19°; C5-C6-C7-F8 -178°; C2 on C4 equatorial; C7 on C6 equatorial | 8.72 |
| 4 | H14-N1-C2-O3 -168°; N1-C2-C4-C5 99°; C5-C6-C7-F8 -58°; C2 on C4 equatorial; C7 on C6 equatorial | 9.62 |

## NC(=O)[C@H]1C[C@H](C(F)F)SC[C@H]1S

| conformer | shape | relative energy (kJ/mol) |
| --- | --- | --- |
| 1 | H14-N1-C2-O3 -5°; N1-C2-C4-C5 100°; C5-C6-C7-F8 64°; C11-C12-S13-H24 59°; C2 on C4 axial; C7 on C6 equatorial; S13 on C12 equatorial | 0.00 |
| 2 | H14-N1-C2-O3 -168°; N1-C2-C4-C5 104°; C5-C6-C7-F8 58°; C11-C12-S13-H24 58°; C2 on C4 axial; C7 on C6 equatorial; S13 on C12 equatorial | 2.60 |
| 3 | H14-N1-C2-O3 10°; N1-C2-C4-C5 -53°; C5-C6-C7-F8 51°; C11-C12-S13-H24 42°; C2 on C4 equatorial; C7 on C6 axial; S13 on C12 axial | 10.66 |
| 4 | H14-N1-C2-O3 -178°; N1-C2-C4-C5 -170°; C5-C6-C7-F8 180°; C11-C12-S13-H24 -173°; C2 on C4 axial; C7 on C6 equatorial; S13 on C12 equatorial | 13.27 |

## NC(=O)[C@H]1C[C@@H](C(F)F)SC[C@@H]1S

| conformer | shape | relative energy (kJ/mol) |
| --- | --- | --- |
| 1 | H14-N1-C2-O3 -6°; N1-C2-C4-C5 100°; C5-C6-C7-F8 -177°; C11-C12-S13-H24 165°; C2 on C4 equatorial; C7 on C6 equatorial; S13 on C12 equatorial | 0.00 |
| 2 | H14-N1-C2-O3 -4°; N1-C2-C4-C5 93°; C5-C6-C7-F8 -63°; C11-C12-S13-H24 165°; C2 on C4 equatorial; C7 on C6 equatorial; S13 on C12 equatorial | 0.88 |
| 3 | H14-N1-C2-O3 -11°; N1-C2-C4-C5 112°; C5-C6-C7-F8 -178°; C11-C12-S13-H24 -54°; C2 on C4 equatorial; C7 on C6 equatorial; S13 on C12 equatorial | 2.11 |
| 4 | H14-N1-C2-O3 -166°; N1-C2-C4-C5 162°; C5-C6-C7-F8 -60°; C11-C12-S13-H24 -59° | 7.47 |
| 5 | H14-N1-C2-O3 167°; N1-C2-C4-C5 -66°; C5-C6-C7-F8 -62°; C11-C12-S13-H24 -79°; C2 on C4 equatorial; C7 on C6 equatorial; S13 on C12 equatorial | 10.20 |

## NC(=O)[C@H]1C[C@H]([C@H](N)OC(F)(F)F)CO1

| conformer | shape | relative energy (kJ/mol) |
| --- | --- | --- |
| 1 | H16-N1-C2-O3 172°; N1-C2-C4-C5 -124°; C5-C6-C7-N8 -176°; C6-C7-N8-H23 -60°; C6-C7-O9-C10 -144° | 0.00 |
| 2 | H16-N1-C2-O3 173°; N1-C2-C4-C5 -122°; C5-C6-C7-N8 -180°; C6-C7-N8-H23 -61°; C6-C7-O9-C10 -142° | 1.46 |
| 3 | H16-N1-C2-O3 7°; N1-C2-C4-C5 -120°; C5-C6-C7-N8 70°; C6-C7-N8-H23 -59°; C6-C7-O9-C10 -141° | 7.60 |
| 4 | H16-N1-C2-O3 174°; N1-C2-C4-C5 -123°; C5-C6-C7-N8 -55°; C6-C7-N8-H23 174°; C6-C7-O9-C10 -70° | 12.01 |
| 5 | H16-N1-C2-O3 173°; N1-C2-C4-C5 -120°; C5-C6-C7-N8 -170°; C6-C7-N8-H23 -61°; C6-C7-O9-C10 55° | 13.20 |